Reaction enthalpies from bond strengths (computed, isolated molecules, 298.15 K, bond dissociation enthalpies in kJ/mol, machine-learned potential, ±2 kJ/mol)

CC(C)(C)C1CCC(B(O)O)C1=O + Cl → CC(C)(C)Cl + O=C1CCCC1B(O)O: ΔH 15 kJ/mol
  broken: C-C in CC(C)(C)C1CCC(B(O)O)C1=O 324, Cl-H in Cl 431
  formed: C-Cl in CC(C)(C)Cl 357, C-H in O=C1CCCC1B(O)O 383

CC(C)(C)C1CCC(C=O)C1=O + ClCl → CC(C)(C)C1CCC(Cl)C1=O + O=CCl: ΔH -102 kJ/mol
  broken: C-C in CC(C)(C)C1CCC(C=O)C1=O 314, Cl-Cl in ClCl 242
  formed: C-Cl in CC(C)(C)C1CCC(Cl)C1=O 311, C-Cl in O=CCl 347